Geometry (computed, gas phase, Å, at the energy minimum):

CN(C)c1cc([N+](=O)[O-])[nH]n1, C5H8N4O2

19
CN(C)c1cc([N+](=O)[O-])[nH]n1 C5H8N4O2
H 1.001 1.946 2.678
H -2.719 0.371 -1.493
H 0.728 2.563 1.033
N 0.625 0.457 1.289
N -1.861 0.071 -1.069
N -1.301 0.749 -0.052
H -0.631 1.965 1.992
H 2.529 0.539 0.345
H 2.085 -1.022 1.065
C -1.113 -0.982 -1.428
C 2.014 0.056 1.184
C -0.003 -1.038 -0.622
C -0.180 0.074 0.238
H 2.523 0.324 2.107
C 0.420 1.812 1.769
N -1.523 -1.824 -2.509
H 0.782 -1.767 -0.663
O -0.801 -2.765 -2.796
O -2.575 -1.529 -3.068

Rotational constants (GHz): 3.044, 0.624, 0.524

C#Cc1oc(OC)cc1C(=O)O, C8H6O4

18
C#Cc1oc(OC)cc1C(=O)O C8H6O4
O -0.826 -0.391 3.072
C -0.452 -1.139 0.332
H -1.800 -4.297 1.645
O -0.034 1.658 2.621
C -0.166 0.086 0.869
H 0.404 2.311 -2.642
H 2.060 1.758 -2.280
H 0.665 1.926 -0.109
C -0.969 -2.342 0.849
C 1.160 1.556 -2.859
O 0.661 0.256 -2.560
O -0.147 -1.127 -1.005
C -0.324 0.547 2.250
C 0.326 0.104 -1.286
H 1.390 1.552 -3.918
C 0.345 0.904 -0.190
C -1.411 -3.384 1.268
H -0.883 0.022 3.942

Rotational constants (GHz): 1.418, 0.704, 0.472

C/N=N/CC#N, C3H5N3

11
C/N=N/CC#N C3H5N3
N -0.127 0.053 -0.915
N 0.233 0.252 0.253
N -0.386 -1.440 3.151
H 1.004 -0.799 -2.423
H 0.765 0.937 -2.556
H -1.054 1.199 1.583
H -1.819 -0.119 0.658
H 1.930 0.302 -1.351
C 0.984 0.131 -1.859
C -0.915 0.198 1.177
C -0.614 -0.714 2.281

Rotational constants (GHz): 14.883, 1.649, 1.553

NC(=O)C[SiH2]c1ccc(Cl)cc1, C8H10ClNOSi

22
NC(=O)C[SiH2]c1ccc(Cl)cc1 C8H10ClNOSi
H 1.415 0.356 -1.300
C -1.251 -2.043 -0.839
H 2.860 1.755 0.133
C -0.130 2.380 1.612
Cl 2.253 3.397 2.363
N 0.735 -2.717 0.393
H 0.178 -2.713 1.224
H -1.195 -0.058 -2.740
H -1.703 -2.662 -1.614
C -0.939 1.594 0.799
C 1.234 2.423 1.359
H 1.733 -2.796 0.473
C 1.796 1.701 0.313
O 0.929 -2.208 -1.795
Si -1.502 -0.233 -1.311
C 0.972 0.922 -0.490
H -0.545 2.953 2.428
H -2.910 0.129 -1.046
C 0.225 -2.336 -0.807
H -1.741 -2.264 0.109
H -2.004 1.568 0.997
C -0.409 0.851 -0.262

Rotational constants (GHz): 1.401, 0.359, 0.320

N#C/C(=C\C=O)C1CC1, C7H7NO

16
N#C/C(=C\C=O)C1CC1 C7H7NO
C 0.311 -1.985 0.137
H 0.723 -2.107 -2.051
H -0.835 -1.264 -1.614
H 1.961 -0.651 -0.483
O -2.034 2.260 2.186
C 0.890 -0.690 -0.343
H -0.917 2.954 0.658
N 1.079 2.574 -1.485
C -1.227 2.111 1.295
C 0.704 1.717 -0.802
H 1.009 -2.773 0.372
C 0.144 -1.592 -1.301
H -0.566 -1.955 0.764
H -0.915 -0.015 1.640
C 0.282 0.611 0.020
C -0.612 0.806 1.006

Rotational constants (GHz): 2.233, 1.160, 0.807

CS(=O)(=O)c1ccc([N+](=O)[O-])cc1NCc1conn1, C10H10N4O5S

30
CS(=O)(=O)c1ccc([N+](=O)[O-])cc1NCc1conn1 C10H10N4O5S
O -0.242 2.753 3.006
H 1.833 -1.650 3.123
O -1.999 2.457 1.276
H 1.433 2.953 0.805
S -0.634 2.297 1.709
O 1.963 -3.776 2.015
N 1.223 -3.340 1.150
H 0.124 -2.154 -3.406
H 0.111 4.119 0.497
C -0.155 -1.488 0.361
H -1.995 1.183 -0.219
H 0.214 2.616 -0.471
C 0.724 -1.962 1.312
C -0.477 -0.181 -2.548
N -1.573 0.291 -0.424
H 0.981 0.711 3.327
C -0.665 -0.186 0.478
N 0.213 1.009 -2.672
C -0.201 0.592 1.562
C 0.396 3.069 0.503
C -1.734 -0.272 -1.742
C 1.152 -1.225 2.405
O 1.317 -0.511 -3.756
H -2.059 -1.314 -1.696
O 0.865 -3.960 0.158
N 1.249 0.853 -3.361
H -0.451 -2.142 -0.442
C 0.244 -1.101 -3.229
H -2.530 0.286 -2.231
C 0.675 0.073 2.510

Rotational constants (GHz): 0.340, 0.293, 0.183